Computed geometry and vibrations (gas phase, Å, at the energy minimum):

NCC/C=C/c1cccc(C=O)c1, C11H13NO

Frequencies (harmonic, cm-1): 11, 55, 79, 94, 114, 157, 205, 234, 248, 284, 328, 340, 419, 436, 446, 491, 564, 616, 659, 697, 772, 792, 837, 844, 902, 912, 926, 936, 976, 994, 1000, 1008, 1021, 1022, 1108, 1118, 1130, 1167, 1173, 1186, 1217, 1259, 1302, 1324, 1338, 1349, 1350, 1378, 1418, 1425, 1478, 1485, 1515, 1522, 1631, 1650, 1654, 1705, 1755, 2930, 2975, 3037, 3080, 3094, 3138, 3145, 3174, 3179, 3199, 3204, 3501, 3589
Zero-point energy: 136.2 kcal/mol
Entropy at 298.15 K (vibrations below 60 cm^-1 counted as 60): 471.2 J/(mol K)
Rotational constants (GHz): 1.318, 0.375, 0.315

26
NCC/C=C/c1cccc(C=O)c1
H -0.6326 -1.3245 -4.2789
C -1.2833 1.1045 2.4127
H -0.5989 -1.1127 -2.6672
H 1.5755 -0.4627 -4.5085
C 0.9767 -0.2410 -3.6254
C 1.8852 -0.2123 -2.3993
H 0.7655 1.2005 -1.1335
H 0.5416 0.7563 -3.7682
C 0.8676 -0.6569 -0.1571
C -0.6384 -1.0470 3.2675
N -0.0190 -1.2977 -3.4760
C -0.5822 0.8587 1.2361
C 0.0604 -1.2877 2.0913
H -0.6546 -1.7940 4.0480
C -1.3141 0.1550 3.4329
H 2.3284 -1.1998 -2.2670
H -2.5375 2.4835 3.5561
H 1.2527 -1.6700 -0.2164
C 1.1320 0.1788 -1.1680
H -1.8648 0.3600 4.3421
H -0.5947 1.6222 0.4705
C -2.0076 2.3807 2.5921
O -2.0415 3.2697 1.7719
C 0.1061 -0.3412 1.0584
H 2.6914 0.5028 -2.5781
H 0.5863 -2.2251 1.9640

CC(=O)[C@@H]1c2ccnnc2CO[C@@H]1C, C10H12N2O2

Frequencies (harmonic, cm-1): 46, 61, 84, 128, 143, 191, 217, 249, 267, 294, 356, 365, 395, 419, 454, 502, 536, 578, 655, 661, 694, 764, 794, 815, 851, 875, 926, 945, 988, 996, 1031, 1054, 1058, 1069, 1108, 1139, 1156, 1174, 1192, 1227, 1241, 1259, 1277, 1291, 1320, 1361, 1379, 1397, 1399, 1425, 1428, 1473, 1476, 1479, 1489, 1495, 1510, 1600, 1625, 1764, 2978, 3000, 3048, 3051, 3068, 3120, 3130, 3130, 3144, 3168, 3182, 3202
Zero-point energy: 132.0 kcal/mol
Entropy at 298.15 K (vibrations below 60 cm^-1 counted as 60): 461.7 J/(mol K)
Rotational constants (GHz): 1.159, 0.607, 0.470

26
CC(=O)[C@@H]1c2ccnnc2CO[C@@H]1C
H -2.3945 -2.7723 0.0643
C 1.0775 0.2780 0.2228
N 3.2758 1.2036 -1.1896
C 0.4630 -1.0243 -1.8443
H 3.7938 2.2497 0.4815
H 1.8389 1.4688 1.8478
C -1.6318 1.6568 -0.0239
H 0.1341 -0.6062 1.9205
H 0.3183 -0.6718 -2.8619
C -1.1840 0.8394 1.1557
C -2.0819 -1.8842 0.6077
C 1.3599 -0.0730 -1.1004
H -1.9742 0.9994 -0.8220
C -0.7142 -1.4507 0.1356
H -2.8164 -1.0990 0.4331
N 2.4184 0.3725 -1.7739
H -2.4177 2.3377 0.2866
H -0.0048 -2.2816 0.2487
H -2.0650 -2.1038 1.6741
O -1.6206 1.0202 2.2710
C 3.0566 1.5744 0.0708
H 0.9401 -2.0105 -1.8871
O -0.8114 -1.1266 -1.2432
H -0.7882 2.2222 -0.4216
C 1.9711 1.1409 0.8248
C -0.1426 -0.2597 0.9232

CC(=O)[C@@H]1c2ccnnc2CO[C@H]1C, C10H12N2O2

Frequencies (harmonic, cm-1): 46, 53, 92, 135, 155, 191, 221, 232, 259, 296, 363, 382, 399, 426, 452, 497, 545, 562, 578, 662, 685, 758, 808, 821, 876, 876, 911, 955, 997, 1005, 1034, 1049, 1056, 1101, 1120, 1145, 1161, 1167, 1191, 1227, 1254, 1261, 1273, 1281, 1306, 1362, 1391, 1393, 1400, 1428, 1428, 1471, 1474, 1486, 1490, 1494, 1508, 1598, 1623, 1766, 2982, 2997, 3042, 3047, 3062, 3113, 3125, 3130, 3143, 3164, 3184, 3202
Zero-point energy: 132.0 kcal/mol
Entropy at 298.15 K (vibrations below 60 cm^-1 counted as 60): 461.1 J/(mol K)
Rotational constants (GHz): 1.025, 0.645, 0.445

26
CC(=O)[C@@H]1c2ccnnc2CO[C@H]1C
C -0.5369 -1.2954 -1.2739
H -0.0365 -1.0821 1.4147
O -0.9238 0.7001 1.9002
H -2.2418 -2.1388 0.7888
C 0.5639 -2.2538 -0.8971
C -0.7791 -0.0998 -0.3614
H 1.0559 0.6941 2.4969
C -2.1828 -1.2366 1.3978
O -1.1976 -1.4462 -2.2777
H 2.3605 2.4667 -2.7344
C -0.9063 -0.4810 1.1170
C 1.8994 2.1659 -1.8043
C 0.3464 1.3156 1.9374
H -3.0393 -0.6067 1.1625
H 0.8050 -2.8795 -1.7505
C 0.3322 0.9079 -0.5477
N 2.4038 2.7423 -0.7158
H -2.2330 -1.5162 2.4473
H 0.2247 -2.8889 -0.0770
H -1.7202 0.3508 -0.6833
C 0.8636 1.2368 -1.7787
H 0.2348 2.2607 2.4619
H 0.4965 0.7904 -2.6936
C 0.8806 1.5699 0.5547
H 1.4497 -1.7198 -0.5537
N 1.8804 2.4438 0.4699

c1ccc(CSC2CCCCC2)cc1, C13H18S

Frequencies (harmonic, cm-1): 21, 38, 48, 106, 125, 170, 229, 246, 309, 330, 344, 361, 410, 435, 441, 481, 507, 573, 627, 707, 712, 758, 784, 799, 823, 842, 857, 866, 888, 906, 914, 931, 942, 986, 1005, 1018, 1028, 1049, 1051, 1070, 1092, 1097, 1122, 1150, 1166, 1176, 1198, 1208, 1228, 1238, 1271, 1291, 1297, 1303, 1334, 1335, 1360, 1370, 1378, 1382, 1388, 1391, 1474, 1484, 1489, 1490, 1492, 1497, 1510, 1532, 1633, 1652, 3016, 3017, 3020, 3023, 3025, 3034, 3057, 3074, 3075, 3079, 3081, 3085, 3109, 3168, 3177, 3186, 3196, 3207
Zero-point energy: 176.4 kcal/mol
Entropy at 298.15 K (vibrations below 60 cm^-1 counted as 60): 476.1 J/(mol K)
Rotational constants (GHz): 0.967, 0.383, 0.338

32
c1ccc(CSC2CCCCC2)cc1
C -0.9822 2.0926 -0.9213
H 1.2433 -2.3664 0.1371
H -3.0856 2.5109 -1.1397
H 0.5006 -2.1442 4.3492
C 0.9161 -1.7187 3.4468
H 0.2942 -3.3466 2.1943
C 1.9853 -0.6069 1.1109
H 2.5831 1.0290 2.3611
H 0.0313 0.3926 -2.8418
H -1.9631 -1.0985 -1.0669
C -0.2544 -0.0978 -1.9069
H 0.4034 -0.9595 -1.7830
C -0.0558 0.8904 -0.7638
H -0.2823 0.3969 0.1862
H -0.8387 2.7801 -0.0868
C 2.0951 0.0637 2.3307
C -2.6465 0.6404 -2.1334
H -2.7236 1.1793 -0.0551
C -2.4386 1.6432 -1.0040
H 1.6640 0.0400 4.4280
C 0.8007 -2.3927 2.2384
H 2.5199 -0.7212 -0.9604
H 3.5554 0.3365 -0.0096
C 1.3345 -1.8377 1.0777
H -1.8406 -1.2478 -2.8123
C -1.7101 -0.5530 -1.9813
C 1.5694 -0.4888 3.4900
H -3.6853 0.3079 -2.1578
C 2.5265 0.0043 -0.1483
H -2.4461 1.1309 -3.0908
H -0.7133 2.6316 -1.8353
S 1.6432 1.5097 -0.6522

C1C[C@@H]2[C@@H](C1)NCN[C@@H]2C[C@@]12NCO[C@H]1CCS2, C13H23N3OS

Frequencies (harmonic, cm-1): 28, 48, 58, 75, 116, 123, 149, 178, 216, 244, 268, 291, 328, 346, 361, 399, 427, 442, 480, 488, 500, 524, 564, 596, 620, 673, 701, 719, 770, 796, 798, 815, 819, 846, 865, 891, 906, 916, 945, 953, 956, 970, 981, 992, 1003, 1018, 1025, 1040, 1059, 1088, 1097, 1112, 1116, 1133, 1152, 1160, 1182, 1190, 1200, 1204, 1208, 1218, 1245, 1258, 1271, 1275, 1278, 1288, 1291, 1310, 1320, 1322, 1328, 1332, 1345, 1371, 1375, 1384, 1398, 1404, 1420, 1425, 1462, 1467, 1474, 1493, 1494, 1502, 1504, 1516, 1521, 1523, 1526, 1545, 2910, 2977, 2982, 2995, 3033, 3050, 3051, 3063, 3070, 3070, 3079, 3088, 3091, 3098, 3100, 3110, 3115, 3119, 3120, 3136, 3488, 3504, 3507
Zero-point energy: 229.9 kcal/mol
Entropy at 298.15 K (vibrations below 60 cm^-1 counted as 60): 530.6 J/(mol K)
Rotational constants (GHz): 0.640, 0.270, 0.237

41
C1C[C@@H]2[C@@H](C1)NCN[C@@H]2C[C@@]12NCO[C@H]1CCS2
H 0.3164 -3.2581 3.2120
N -0.5597 0.6871 -2.8997
H -0.0006 -0.7178 4.4237
H -2.4593 1.5366 -2.4490
H -2.6803 -0.7529 -0.3476
C -0.3656 -2.0892 1.4884
H 3.3852 1.6395 -0.6091
H -2.3189 -2.9067 -1.0681
C -1.5114 -2.3688 -0.5751
H -1.4276 2.5093 -3.5404
H 1.3530 0.2441 -0.1225
C 1.5115 2.7798 -0.7750
H 0.6030 -2.2856 0.9955
C 0.4547 2.3934 -1.7677
H 0.1317 0.9694 2.7534
O -0.9259 2.5819 -1.5475
C 2.7846 2.1181 -1.3786
H -1.0573 -0.1396 -2.5879
H 3.4032 2.8529 -1.8868
C 0.5361 -0.0325 -0.7875
H 0.7090 2.8747 -2.7218
C -1.4412 1.8498 -2.6703
H 0.7926 -1.0291 -1.1498
S 2.2992 0.8532 -2.6517
C 0.4021 -0.0194 2.3848
C -0.7816 -0.0864 -0.0059
H -1.2284 -2.4309 3.4027
C -0.2261 -2.3419 2.9817
H -1.6267 -0.4672 1.8960
H 1.6389 3.8568 -0.6967
H 1.3712 0.0700 1.8929
H -1.2090 0.9152 0.0115
C 0.5729 0.8929 -2.0164
C 0.4858 -1.0752 3.5180
N -1.7587 -0.9455 -0.7226
C -0.6409 -0.5940 1.4308
H 1.2926 2.3864 0.2167
H 1.5227 -1.2827 3.7761
H -0.5790 -2.6038 -1.1036
H -1.3143 -3.7934 0.8702
N -1.4538 -2.7905 0.8271

C1C[C@@H]2[C@@H](C1)NCN[C@@H]2C[C@]12NCO[C@@H]1CCS2, C13H23N3OS

Frequencies (harmonic, cm-1): 37, 62, 75, 95, 104, 130, 156, 168, 204, 231, 242, 282, 330, 346, 358, 409, 420, 465, 483, 493, 505, 556, 568, 608, 634, 659, 685, 713, 746, 766, 783, 803, 825, 848, 856, 873, 912, 936, 943, 947, 964, 968, 973, 990, 1016, 1018, 1024, 1045, 1056, 1081, 1090, 1113, 1117, 1128, 1139, 1156, 1169, 1183, 1185, 1196, 1202, 1226, 1232, 1253, 1264, 1268, 1278, 1279, 1285, 1315, 1321, 1326, 1331, 1337, 1352, 1360, 1365, 1388, 1391, 1394, 1400, 1414, 1436, 1452, 1477, 1480, 1493, 1494, 1498, 1502, 1505, 1520, 1522, 1538, 2952, 2967, 2994, 3038, 3047, 3054, 3055, 3058, 3066, 3069, 3076, 3083, 3090, 3102, 3104, 3105, 3119, 3123, 3124, 3140, 3475, 3508, 3514
Zero-point energy: 229.6 kcal/mol
Entropy at 298.15 K (vibrations below 60 cm^-1 counted as 60): 528.6 J/(mol K)
Rotational constants (GHz): 0.677, 0.254, 0.247

41
C1C[C@@H]2[C@@H](C1)NCN[C@@H]2C[C@]12NCO[C@@H]1CCS2
H 0.2696 -3.0855 -3.6145
H -0.7814 -1.3686 1.8785
H 1.0057 -0.8817 -3.0871
H -0.5596 -0.4656 -2.4039
C 0.2826 3.7154 -0.1432
N -0.2283 -3.0414 0.7857
N -0.7633 1.1601 2.2312
H 0.0599 -4.2320 -1.5939
H 1.5539 -2.2270 -1.1004
H -1.3661 -1.8337 -0.4232
C 0.1232 1.6352 1.1566
C -2.0735 1.6685 1.7872
C 0.0084 0.6724 -0.0289
N 1.1820 -1.0586 1.3226
C -0.4683 -2.4572 -0.5204
H -2.6281 2.0560 2.6415
S 1.8334 2.1003 1.5209
H -1.3311 -2.3912 -3.4927
H -2.6526 0.8884 1.2963
H -0.3433 3.5707 1.8526
H -1.6621 -3.8864 -1.6630
C -0.6755 -3.4278 -1.6733
H 2.4594 3.4962 -0.3730
H 1.9729 4.4660 1.0189
H -0.4960 1.6371 3.0846
C 0.2072 -1.2410 -2.4387
C 1.0217 -0.4761 -0.0176
H 0.3919 -2.4107 2.6761
C 1.7201 3.5967 0.4166
H 2.0711 -1.5412 1.3624
C 0.6726 -1.5739 -1.0258
H 0.1497 1.2157 -0.9632
H -1.0125 0.2872 -0.0522
H 1.9899 -0.0412 -0.2695
O -1.8722 2.7097 0.7964
C -0.5025 3.0060 0.9221
H 0.5506 -3.6895 0.7163
H 0.1880 3.2293 -1.1114
C -0.4123 -2.5728 -2.9382
H 0.0004 4.7603 -0.2540
C 0.1147 -1.9680 1.7216